## Enthalpies of homolysis, computed (gas phase, 298.15 K, ±0.02 eV)

### CC(=O)CNC(=O)OCC=O

{"bond": "C-C", "radicals_formed": "C[C]=O (acetyl radical) + [CH2]NC(=O)OCC=O", "enthalpy_of_homolysis_ev": 3.416}
{"bond": "C-O", "radicals_formed": "CC(=O)CNC([O])=O + [CH2]C=O", "enthalpy_of_homolysis_ev": 3.490}
{"bond": "C-C", "radicals_formed": "[CH2]OC(=O)NCC(C)=O + [CH]=O (formyl radical)", "enthalpy_of_homolysis_ev": 3.512}
{"bond": "C-H", "radicals_formed": "CC(=O)[CH]NC(=O)OCC=O + [H] (hydrogen atom)", "enthalpy_of_homolysis_ev": 3.544}
{"bond": "C-C", "radicals_formed": "[CH3] (methyl radical) + O=[C]CNC(=O)OCC=O", "enthalpy_of_homolysis_ev": 3.777}
{"bond": "C-H", "radicals_formed": "CC(=O)CNC(=O)O[CH]C=O + [H] (hydrogen atom)", "enthalpy_of_homolysis_ev": 3.807}
{"bond": "C-H", "radicals_formed": "CC(=O)CNC(=O)OC[C]=O + [H] (hydrogen atom)", "enthalpy_of_homolysis_ev": 3.879}
{"bond": "C-N", "radicals_formed": "[CH2]C(C)=O + [NH]C(=O)OCC=O", "enthalpy_of_homolysis_ev": 3.991}
{"bond": "C-H", "radicals_formed": "[CH2]C(=O)CNC(=O)OCC=O + [H] (hydrogen atom)", "enthalpy_of_homolysis_ev": 4.181}
{"bond": "C-O", "radicals_formed": "CC(=O)CN[C]=O + [O]CC=O", "enthalpy_of_homolysis_ev": 4.325}
{"bond": "C-N", "radicals_formed": "CC(=O)C[NH] + O=[C]OCC=O", "enthalpy_of_homolysis_ev": 4.528}
{"bond": "N-H", "radicals_formed": "CC(=O)C[N]C(=O)OCC=O + [H] (hydrogen atom)", "enthalpy_of_homolysis_ev": 4.753}

### N#CCNS(=O)(=O)c1cccc(C=O)c1

{"bond": "N-S", "radicals_formed": "N#CC[NH] + O=Cc1cccc([S](=O)=O)c1", "enthalpy_of_homolysis_ev": 3.214}
{"bond": "C-N", "radicals_formed": "[CH2]C#N + [NH]S(=O)(=O)c1cccc(C=O)c1", "enthalpy_of_homolysis_ev": 3.523}
{"bond": "C-S", "radicals_formed": "N#CCN[S](=O)=O + O=Cc1c[c]ccc1", "enthalpy_of_homolysis_ev": 3.716}
{"bond": "C-H", "radicals_formed": "N#C[CH]NS(=O)(=O)c1cccc(C=O)c1 + [H] (hydrogen atom)", "enthalpy_of_homolysis_ev": 3.837}
{"bond": "C-H", "radicals_formed": "N#CCNS(=O)(=O)c1cccc([C]=O)c1 + [H] (hydrogen atom)", "enthalpy_of_homolysis_ev": 3.968}
{"bond": "C-C", "radicals_formed": "N#CCNS(=O)(=O)c1c[c]ccc1 + [CH]=O (formyl radical)", "enthalpy_of_homolysis_ev": 4.271}
{"bond": "N-H", "radicals_formed": "N#CC[N]S(=O)(=O)c1cccc(C=O)c1 + [H] (hydrogen atom)", "enthalpy_of_homolysis_ev": 4.480}
{"bond": "C-C", "radicals_formed": "[C]#N + [CH2]NS(=O)(=O)c1cccc(C=O)c1", "enthalpy_of_homolysis_ev": 4.838}
{"bond": "C-H", "radicals_formed": "N#CCNS(=O)(=O)c1c[c]cc(C=O)c1 + [H] (hydrogen atom)", "enthalpy_of_homolysis_ev": 4.925}
{"bond": "C-H", "radicals_formed": "N#CCNS(=O)(=O)c1cc[c]c(C=O)c1 + [H] (hydrogen atom)", "enthalpy_of_homolysis_ev": 4.943}
{"bond": "C-H", "radicals_formed": "N#CCNS(=O)(=O)c1[c]ccc(C=O)c1 + [H] (hydrogen atom)", "enthalpy_of_homolysis_ev": 4.957}
{"bond": "C-H", "radicals_formed": "N#CCNS(=O)(=O)c1[c]c(C=O)ccc1 + [H] (hydrogen atom)", "enthalpy_of_homolysis_ev": 4.985}